Bonds broken and formed (calculated, gas phase, 298.15 K, bond dissociation enthalpies in kcal/mol, ±0.5 kcal/mol):

NNc1nccnn1 + F (hydrogen fluoride) → Fc1nccnn1 + NN (hydrazine)
Broken: C-N in NNc1nccnn1 92.1, F-H in F (hydrogen fluoride) 136.3
Formed: C-F in Fc1nccnn1 128.5, N-H in NN (hydrazine) 82.2
ΔH = 228.4 - 210.7 = 17.7 kcal/mol